Bond strengths (calculated, gas phase, 298.15 K, ±2 kJ/mol)

OCNc1cccc(C2CC2)c1

bond: radicals formed | bond dissociation enthalpy (kJ/mol)
- C-N: [CH2]O + [NH]c1cccc(C2CC2)c1 | 312.3
- N-H: OC[N]c1cccc(C2CC2)c1 + hydrogen atom, [H] | 374.8
- C-O: hydroxyl radical, [OH] + [CH2]Nc1cccc(C2CC2)c1 | 376.0
- C-H: O[CH]Nc1cccc(C2CC2)c1 + hydrogen atom, [H] | 397.0
- C-H: OCNc1cccc([C]2CC2)c1 + hydrogen atom, [H] | 409.6
- C-N: [NH]CO + [c]1cccc(C2CC2)c1 | 422.4
- O-H: [O]CNc1cccc(C2CC2)c1 + hydrogen atom, [H] | 445.6
- C-H: OCNc1cccc(C2[CH]C2)c1 + hydrogen atom, [H] | 453.4
- C-H: OCNc1c[c]cc(C2CC2)c1 + hydrogen atom, [H] | 470.2
- C-C: OCNc1c[c]ccc1 + [CH]1CC1 | 470.5
- C-H: OCNc1[c]c(C2CC2)ccc1 + hydrogen atom, [H] | 472.6
- C-H: OCNc1cc[c]c(C2CC2)c1 + hydrogen atom, [H] | 473.8
- C-H: OCNc1[c]ccc(C2CC2)c1 + hydrogen atom, [H] | 474.6

OCNc1cccc(CO)c1

- C-N: [CH2]O + [NH]c1cccc(CO)c1 | 313.4
- C-O: [CH2]c1cccc(NCO)c1 + hydroxyl radical, [OH] | 341.2
- C-H: O[CH]c1cccc(NCO)c1 + hydrogen atom, [H] | 351.0
- C-O: hydroxyl radical, [OH] + [CH2]Nc1cccc(CO)c1 | 376.6
- N-H: OC[N]c1cccc(CO)c1 + hydrogen atom, [H] | 379.4
- C-H: O[CH]Nc1cccc(CO)c1 + hydrogen atom, [H] | 393.1
- C-C: OCNc1c[c]ccc1 + [CH2]O | 415.4
- C-N: [NH]CO + OCc1c[c]ccc1 | 423.8
- O-H: [O]Cc1cccc(NCO)c1 + hydrogen atom, [H] | 438.4
- O-H: [O]CNc1cccc(CO)c1 + hydrogen atom, [H] | 446.1
- C-H: OCNc1[c]c(CO)ccc1 + hydrogen atom, [H] | 470.1
- C-H: OCNc1[c]ccc(CO)c1 + hydrogen atom, [H] | 470.3
- C-H: OCNc1c[c]cc(CO)c1 + hydrogen atom, [H] | 471.0
- C-H: OCNc1cc[c]c(CO)c1 + hydrogen atom, [H] | 476.4

OCNc1cccc(Cc2ccccc2)c1

- C-N: [CH2]O + [NH]c1cccc(Cc2ccccc2)c1 | 311.9
- C-H: OCNc1cccc([CH]c2ccccc2)c1 + hydrogen atom, [H] | 348.6
- N-H: OC[N]c1cccc(Cc2ccccc2)c1 + hydrogen atom, [H] | 374.3
- C-O: hydroxyl radical, [OH] + [CH2]Nc1cccc(Cc2ccccc2)c1 | 376.0
- C-C: [CH2]c1cccc(NCO)c1 + phenyl radical, [c]1ccccc1 | 378.9
- C-C: OCNc1c[c]ccc1 + benzyl radical, [CH2]c1ccccc1 | 379.2
- C-H: O[CH]Nc1cccc(Cc2ccccc2)c1 + hydrogen atom, [H] | 392.3
- C-N: [NH]CO + [c]1cccc(Cc2ccccc2)c1 | 423.0
- O-H: [O]CNc1cccc(Cc2ccccc2)c1 + hydrogen atom, [H] | 445.6
- C-H: OCNc1[c]c(Cc2ccccc2)ccc1 + hydrogen atom, [H] | 463.2
- C-H: OCNc1cccc(Cc2[c]cccc2)c1 + hydrogen atom, [H] | 468.3
- C-H: OCNc1[c]ccc(Cc2ccccc2)c1 + hydrogen atom, [H] | 468.8
- C-H: OCNc1c[c]cc(Cc2ccccc2)c1 + hydrogen atom, [H] | 470.4
- C-H: OCNc1cccc(Cc2c[c]ccc2)c1 + hydrogen atom, [H] | 470.5
- C-H: OCNc1cccc(Cc2cc[c]cc2)c1 + hydrogen atom, [H] | 472.3
- C-H: OCNc1cc[c]c(Cc2ccccc2)c1 + hydrogen atom, [H] | 472.9

OCNc1cccc(Cl)c1

- C-N: [CH2]O + [NH]c1cccc(Cl)c1 | 315.9
- C-O: hydroxyl radical, [OH] + [CH2]Nc1cccc(Cl)c1 | 376.0
- N-H: OC[N]c1cccc(Cl)c1 + hydrogen atom, [H] | 378.6
- C-H: O[CH]Nc1cccc(Cl)c1 + hydrogen atom, [H] | 393.3
- C-Cl: OCNc1c[c]ccc1 + chlorine atom, [Cl] | 405.5
- C-N: [NH]CO + Clc1c[c]ccc1 | 424.1
- O-H: [O]CNc1cccc(Cl)c1 + hydrogen atom, [H] | 445.9
- C-H: OCNc1[c]ccc(Cl)c1 + hydrogen atom, [H] | 471.3
- C-H: OCNc1c[c]cc(Cl)c1 + hydrogen atom, [H] | 471.8
- C-H: OCNc1[c]c(Cl)ccc1 + hydrogen atom, [H] | 475.3
- C-H: OCNc1cc[c]c(Cl)c1 + hydrogen atom, [H] | 483.7

OCNc1cccc(S)c1

- C-N: [CH2]O + [NH]c1cccc(S)c1 | 314.2
- S-H: OCNc1cccc([S])c1 + hydrogen atom, [H] | 337.8
- C-S: OCNc1c[c]ccc1 + sulfanyl radical, [SH] | 367.1
- C-O: hydroxyl radical, [OH] + [CH2]Nc1cccc(S)c1 | 376.0
- N-H: OC[N]c1cccc(S)c1 + hydrogen atom, [H] | 377.5
- C-H: O[CH]Nc1cccc(S)c1 + hydrogen atom, [H] | 392.6
- C-N: [NH]CO + Sc1c[c]ccc1 | 423.4
- O-H: [O]CNc1cccc(S)c1 + hydrogen atom, [H] | 445.8
- C-H: OCNc1[c]c(S)ccc1 + hydrogen atom, [H] | 468.9
- C-H: OCNc1c[c]cc(S)c1 + hydrogen atom, [H] | 470.6
- C-H: OCNc1[c]ccc(S)c1 + hydrogen atom, [H] | 470.9
- C-H: OCNc1cc[c]c(S)c1 + hydrogen atom, [H] | 477.1

OCc1cccc(NCBr)c1

- C-Br: [CH2]Nc1cccc(CO)c1 + bromine atom, [Br] | 273.4
- C-N: [NH]c1cccc(CO)c1 + [CH2]Br | 320.1
- C-O: hydroxyl radical, [OH] + [CH2]c1cccc(NCBr)c1 | 340.9
- C-H: O[CH]c1cccc(NCBr)c1 + hydrogen atom, [H] | 347.9
- N-H: OCc1cccc([N]CBr)c1 + hydrogen atom, [H] | 386.1
- C-H: OCc1cccc(N[CH]Br)c1 + hydrogen atom, [H] | 403.2
- C-C: [CH2]O + BrCNc1c[c]ccc1 | 416.0
- C-N: OCc1c[c]ccc1 + [NH]CBr | 434.2
- O-H: [O]Cc1cccc(NCBr)c1 + hydrogen atom, [H] | 438.4
- C-H: OCc1c[c]cc(NCBr)c1 + hydrogen atom, [H] | 471.7
- C-H: OCc1cc[c]c(NCBr)c1 + hydrogen atom, [H] | 473.3
- C-H: OCc1[c]c(NCBr)ccc1 + hydrogen atom, [H] | 475.0
- C-H: OCc1[c]ccc(NCBr)c1 + hydrogen atom, [H] | 475.7

OCc1cccc(NCCc2ccccc2)c1

- C-C: [CH2]Nc1cccc(CO)c1 + benzyl radical, [CH2]c1ccccc1 | 294.6
- C-N: [NH]c1cccc(CO)c1 + [CH2]Cc1ccccc1 | 315.5
- C-O: hydroxyl radical, [OH] + [CH2]c1cccc(NCCc2ccccc2)c1 | 341.5
- C-H: O[CH]c1cccc(NCCc2ccccc2)c1 + hydrogen atom, [H] | 351.4
- N-H: OCc1cccc([N]CCc2ccccc2)c1 + hydrogen atom, [H] | 363.7
- C-H: OCc1cccc(NC[CH]c2ccccc2)c1 + hydrogen atom, [H] | 378.9
- C-H: OCc1cccc(N[CH]Cc2ccccc2)c1 + hydrogen atom, [H] | 382.7
- C-C: [CH2]O + [c]1cccc(NCCc2ccccc2)c1 | 414.7
- C-N: OCc1c[c]ccc1 + [NH]CCc1ccccc1 | 427.5
- C-C: [CH2]CNc1cccc(CO)c1 + phenyl radical, [c]1ccccc1 | 437.7
- O-H: [O]Cc1cccc(NCCc2ccccc2)c1 + hydrogen atom, [H] | 438.1
- C-H: OCc1[c]c(NCCc2ccccc2)ccc1 + hydrogen atom, [H] | 468.3
- C-H: OCc1c[c]cc(NCCc2ccccc2)c1 + hydrogen atom, [H] | 469.3
- C-H: OCc1cc[c]c(NCCc2ccccc2)c1 + hydrogen atom, [H] | 470.8
- C-H: OCc1cccc(NCCc2[c]cccc2)c1 + hydrogen atom, [H] | 471.3
- C-H: OCc1cccc(NCCc2c[c]ccc2)c1 + hydrogen atom, [H] | 471.5
- C-H: OCc1cccc(NCCc2cc[c]cc2)c1 + hydrogen atom, [H] | 472.0
- C-H: OCc1[c]ccc(NCCc2ccccc2)c1 + hydrogen atom, [H] | 476.7

OCc1cccc(NCCl)c1

- C-N: [NH]c1cccc(CO)c1 + [CH2]Cl | 313.2
- C-Cl: [CH2]Nc1cccc(CO)c1 + chlorine atom, [Cl] | 328.8
- C-O: hydroxyl radical, [OH] + [CH2]c1cccc(NCCl)c1 | 341.0
- C-H: O[CH]c1cccc(NCCl)c1 + hydrogen atom, [H] | 348.1
- N-H: OCc1cccc([N]CCl)c1 + hydrogen atom, [H] | 386.1
- C-H: OCc1cccc(N[CH]Cl)c1 + hydrogen atom, [H] | 396.7
- C-C: [CH2]O + ClCNc1c[c]ccc1 | 415.8
- C-N: OCc1c[c]ccc1 + [NH]CCl | 430.4
- O-H: [O]Cc1cccc(NCCl)c1 + hydrogen atom, [H] | 439.3
- C-H: OCc1c[c]cc(NCCl)c1 + hydrogen atom, [H] | 471.8
- C-H: OCc1cc[c]c(NCCl)c1 + hydrogen atom, [H] | 474.3
- C-H: OCc1[c]c(NCCl)ccc1 + hydrogen atom, [H] | 474.9
- C-H: OCc1[c]ccc(NCCl)c1 + hydrogen atom, [H] | 476.0